Reaction thermochemistry (calculated, isolated molecules, 298.15 K, ±0.6 kcal/mol)

reaction: reaction enthalpy (kcal/mol) | Gibbs energy of reaction (kcal/mol)
- O=C(O)CC(=O)CS + [H][H] → O=C(O)CC(O)CS: -18.2 | -8.7
- O=C(O)CC(=O)CS + C → CC(=O)CS + CC(=O)O: 0.2 | -2.7
- O=C(O)CC(=O)CS + C → CC(=O)CC(=O)O + CS: 2.6 | 0.3
- O=C(O)CC(=O)CS → CC(=O)CS + O=C=O: -8.9 | -19.8
- O=C(O)CC(=O)CS + ClCl → O=C(O)C(Cl)C(=O)CS + Cl: -22.2 | -21.4
- O=C(O)CC(=O)CS + CN → CN=C(CS)CC(=O)O + O: -2.2 | -0.8
- O=C(O)CC(=O)CS + C#N → N#CC(O)(CS)CC(=O)O: -13.9 | -1.8
- O=C(O)CC(=O)CS + CN → CNC(=O)CC(=O)CS + O: -8.1 | -7.2